Calculated reaction thermochemistry (gas phase, 298.15 K, from a machine-learned potential, ±3 kJ/mol)

reaction	type	reaction enthalpy (kJ/mol)
C=C(CN)COC=CCC(=O)O + hydrogen ([H][H]) ⇌ CC(CN)COC=CCC(=O)O	hydrogenation of the C=C bond	-125
C=C(CN)COC=CN(C)C + hydrogen ([H][H]) ⇌ CC(CN)COC=CN(C)C	hydrogenation of the C=C bond	-125